Electron affinities of radicals, calculated (gas phase, 298.15 K, from a machine-learned potential, ±0.03 eV)

radical,anion,electron affinity (eV)
C=C(C)C=C([O])Cc1ccc(C)cc1,C=C(C)C=C([O-])Cc1ccc(C)cc1,1.972
C=C(C)CC([O])=Cc1ccc([N+](=O)[O-])cc1,C=C(C)CC([O-])=Cc1ccc([N+](=O)[O-])cc1,2.920